Proton affinities of CSC(C)(C)C (calculated, gas phase, 298.15 K, from a machine-learned potential, ±1.8 kJ/mol)

ion formed      atom  proton affinity (kJ/mol)
C[SH+]C(C)(C)C  S     863